**Computed reaction energies (isolated molecules, 298.15 K, machine-learned potential, ±4 kJ/mol)**

reaction: type, reaction enthalpy (kJ/mol)
- COC(=O)c1cc(C#CC2(NN)CCCNCC2)cnn1 + [H][H] (hydrogen) → COC(=O)c1cc(C=CC2(NN)CCCNCC2)cnn1: hydrogenation of the C#C bond to C=C, -169.3
- COC(=O)c1cc(C#CC2(NN)CCCNCC2)cnn1 + ClCl (chlorine) → COC(=O)c1cc(C#CC2(NN)CCCNCC2Cl)cnn1 + Cl (hydrogen chloride): chlorination of a saturated carbon, -124.9
- COC(=O)c1cc(C(=O)C2(O)CC(C)CN2)cc2nn[nH]c12 + O[N+](=O)[O-] (nitric acid) → COC(=O)c1cc(C(=O)C2(O)CC(C)CN2)c([N+](=O)[O-])c2nn[nH]c12 + O (water): nitration of the aromatic ring with nitric acid, -80.1
- COC(=O)c1cc(C(=O)C2(O)CC(C)CN2)cc2nn[nH]c12 + [H][H] (hydrogen) → COC(=O)c1cc(C(O)C2(O)CC(C)CN2)cc2nn[nH]c12: hydrogenation of the C=O bond, -61.8
- COC(=O)c1cc(C(=O)Nc2ccccn2)n[nH]1 + C (methane) → COC=O (methyl formate) + Cc1cc(C(=O)Nc2ccccn2)n[nH]1: exchange of groups with methane, 35.0
- COC(=O)c1cc(C(=O)Nc2ccccn2)n[nH]1 + ClCl (chlorine) → O=C(Nc1ccccn1)c1cc(C(=O)OCCl)[nH]n1 + Cl (hydrogen chloride): chlorination of a saturated carbon, -107.4